Geometry (calculated, isolated molecules, Å, at the energy minimum)

15
C4H8FNO
C -1.0229 0.0782 0.7455
H -1.7044 0.7459 1.2787
H 1.5580 0.8038 -1.4351
H -0.7673 1.2718 -1.0269
F 0.3265 1.9817 0.5027
C -1.8500 -0.9743 0.0704
H 2.3029 0.3584 0.8010
O -1.8642 -1.1761 -1.1211
H 2.5633 -1.0031 -0.0460
H -2.4786 -1.5818 0.7441
C 1.0208 0.1260 -0.7646
H -0.3975 -0.4056 1.4981
H 0.6393 -0.7019 -1.3598
C -0.1659 0.8789 -0.2079
N 1.8399 -0.4020 0.3211

Structure: NC[C@H](F)CC=O

21
C7H4N6O3S
N 1.1447 1.2321 3.8277
C 1.8547 1.8233 0.0624
N 0.2117 1.7915 1.8807
N -0.1478 -1.7737 -0.3883
H 2.5783 1.0620 -0.2282
N 0.4906 -0.6087 -0.3373
H -0.4467 -3.7257 -0.0684
C 1.4486 1.6194 1.4861
N 0.0787 1.5627 3.2112
N -1.9944 -0.8063 -1.5468
O 0.2964 2.6563 -1.5538
H 2.2978 2.8084 -0.0704
C -0.0987 0.4412 -0.8867
S 2.4539 1.1678 2.7727
C -1.3572 0.3464 -1.4999
O -1.2611 -4.1401 -0.3954
H -1.8221 1.2176 -1.9405
O -3.0494 -3.3964 -1.5019
C -1.9885 -3.1942 -0.9947
C -1.3369 -1.8239 -0.9772
C 0.6473 1.7403 -0.8512

Structure: O=C(Cc1nnns1)c1cnc(C(=O)O)nn1

16
C6H7ClN2
H 2.5188 -1.5192 1.5296
Cl -1.5721 -1.0130 -3.3005
H -0.6683 1.6820 1.3370
C -1.2893 -0.1598 -1.8267
C 1.5436 -1.3455 1.0793
H 1.6067 0.8058 1.3125
H 2.2302 0.2206 -0.2302
H -2.8447 1.8813 0.1038
N -2.2885 0.5998 -1.4020
C 1.4540 0.0731 0.5205
C -0.8444 1.1423 0.4190
C -2.0446 1.2523 -0.2628
C 0.1265 0.3114 -0.1301
H 1.3939 -2.0715 0.2832
H 0.7817 -1.5104 1.8406
N -0.1033 -0.3493 -1.2732

Structure: CCc1ccnc(Cl)n1

8
C2H3FO2
O 0.3790 1.6051 0.6842
H 1.9469 0.3949 1.1389
O 0.5734 -0.5629 0.0507
C -0.6804 -0.4914 -0.5759
C 0.9783 0.5731 0.6678
H -0.8412 0.4933 -1.0038
H -0.7000 -1.2892 -1.3095
F -1.6559 -0.7228 0.3476

Structure: O=COCF